Computed enthalpies of isomers (isolated molecules, 298.15 K, ±2 kJ/mol)

C8H10BNO2

isomer	relative enthalpy (kJ/mol)
OB(O)[C@@H]1N[C@H]1c1ccccc1	93
OB(O)c1ncccc1C1CC1	86
C=CCc1ncccc1B(O)O	58
OB(O)C/N=C/c1ccccc1	41
C=Cc1ccc(B(O)O)cc1N	39
Nc1ccc(/C=C/B(O)O)cc1	24
OB(O)c1cccc2c1CCN2	7
OB(O)[C@@H]1CCc2cnccc21	2
OB(O)c1ccc2c(c1)CCN2	2
N=C(CB(O)O)c1ccccc1	0

C5H6F3NOS

isomer	relative enthalpy (kJ/mol)
CS/C=C/C=N\OC(F)(F)F	177
CS[C@@](O)(C#N)CC(F)(F)F	31
CS/C=N/C(=O)CC(F)(F)F	0